**Bond lengths and angles, computed (gas phase, atoms numbered as in the SMILES, hydrogens last)**

C#Cc1nnnn1/C=N\OB(O)O:

| bond | length (Å) |
| --- | --- |
| C1#C2 | 1.204 |
| C2-C3 | 1.414 |
| C3:N4 | 1.317 |
| N4:N5 | 1.356 |
| N5:N6 | 1.283 |
| N6:N7 | 1.356 |
| N7-C8 | 1.405 |
| C8=N9 | 1.272 |
| N9-O10 | 1.381 |
| O10-B11 | 1.398 |
| B11-O12 | 1.352 |
| B11-O13 | 1.351 |
| N7:C3 | 1.358 |
| C1-H14 | 1.062 |
| C8-H15 | 1.078 |
| O12-H16 | 0.961 |
| O13-H17 | 0.958 |

| angle | value (degrees) |
| --- | --- |
| C1-C2-C3 | 177.8 |
| C2-C3-N4 | 125.8 |
| C2-C3-N7 | 125.9 |
| N4-C3-N7 | 108.1 |
| C3-N4-N5 | 106.1 |
| N4-N5-N6 | 111.5 |
| N5-N6-N7 | 106.6 |
| N6-N7-C8 | 118.3 |
| N6-N7-C3 | 107.7 |
| C8-N7-C3 | 133.9 |
| N7-C8-N9 | 126.4 |
| C8-N9-O10 | 112.8 |
| N9-O10-B11 | 112.1 |
| O10-B11-O12 | 123.0 |

C[Si@](CNN)(c1ccccc1)[C@](Br)(S(C)(=O)=O)S(N)(=O)=O:

| bond | length (Å) |
| --- | --- |
| C1-Si2 | 1.857 |
| Si2-C3 | 1.873 |
| C3-N4 | 1.454 |
| N4-N5 | 1.436 |
| Si2-C6 | 1.864 |
| C6:C7 | 1.404 |
| C7:C8 | 1.391 |
| C8:C9 | 1.392 |
| C9:C10 | 1.391 |
| C10:C11 | 1.392 |
| Si2-C12 | 1.979 |
| C12-Br13 | 1.949 |
| C12-S14 | 1.823 |
| S14-C15 | 1.762 |
| S14=O16 | 1.433 |
| S14=O17 | 1.433 |
| C12-S18 | 1.830 |
| S18-N19 | 1.613 |
| S18=O20 | 1.425 |
| S18=O21 | 1.423 |
| C11:C6 | 1.404 |
| C1-H22 | 1.088 |
| C1-H23 | 1.088 |
| C1-H24 | 1.092 |
| C3-H25 | 1.096 |
| C3-H26 | 1.100 |
| N4-H27 | 1.013 |
| N5-H28 | 1.017 |
| N5-H29 | 1.011 |
| C7-H30 | 1.083 |
| C8-H31 | 1.081 |
| C9-H32 | 1.081 |
| C10-H33 | 1.081 |
| C11-H34 | 1.083 |
| C15-H35 | 1.084 |
| C15-H36 | 1.089 |
| C15-H37 | 1.084 |
| N19-H38 | 1.009 |
| N19-H39 | 1.013 |

| angle | value (degrees) |
| --- | --- |
| C1-Si2-C3 | 107.7 |
| C1-Si2-C6 | 110.2 |
| C1-Si2-C12 | 108.2 |
| C3-Si2-C6 | 113.5 |
| C3-Si2-C12 | 111.1 |
| C6-Si2-C12 | 106.0 |
| Si2-C3-N4 | 117.4 |
| C3-N4-N5 | 108.3 |
| Si2-C6-C7 | 120.7 |
| Si2-C6-C11 | 121.0 |
| C7-C6-C11 | 118.4 |
| C6-C7-C8 | 121.0 |
| C7-C8-C9 | 119.8 |
| C8-C9-C10 | 119.9 |

C[Si@](CNN)(c1ccccc1)[C@@](Br)(S(C)(=O)=O)S(N)(=O)=O:

| bond | length (Å) |
| --- | --- |
| C1-Si2 | 1.855 |
| Si2-C3 | 1.877 |
| C3-N4 | 1.462 |
| N4-N5 | 1.432 |
| Si2-C6 | 1.867 |
| C6:C7 | 1.403 |
| C7:C8 | 1.390 |
| C8:C9 | 1.391 |
| C9:C10 | 1.390 |
| C10:C11 | 1.391 |
| Si2-C12 | 1.963 |
| C12-Br13 | 1.949 |
| C12-S14 | 1.836 |
| S14-C15 | 1.761 |
| S14=O16 | 1.438 |
| S14=O17 | 1.429 |
| C12-S18 | 1.819 |
| S18-N19 | 1.615 |
| S18=O20 | 1.426 |
| S18=O21 | 1.426 |
| C11:C6 | 1.401 |
| C1-H22 | 1.089 |
| C1-H23 | 1.088 |
| C1-H24 | 1.091 |
| C3-H25 | 1.095 |
| C3-H26 | 1.090 |
| N4-H27 | 1.014 |
| N5-H28 | 1.016 |
| N5-H29 | 1.010 |
| C7-H30 | 1.083 |
| C8-H31 | 1.081 |
| C9-H32 | 1.081 |
| C10-H33 | 1.081 |
| C11-H34 | 1.083 |
| C15-H35 | 1.089 |
| C15-H36 | 1.086 |
| C15-H37 | 1.084 |
| N19-H38 | 1.010 |
| N19-H39 | 1.016 |

| angle | value (degrees) |
| --- | --- |
| C1-Si2-C3 | 109.8 |
| C1-Si2-C6 | 111.1 |
| C1-Si2-C12 | 107.5 |
| C3-Si2-C6 | 109.3 |
| C3-Si2-C12 | 108.4 |
| C6-Si2-C12 | 110.8 |
| Si2-C3-N4 | 105.8 |
| C3-N4-N5 | 109.9 |
| Si2-C6-C7 | 121.6 |
| Si2-C6-C11 | 120.3 |
| C7-C6-C11 | 117.9 |
| C6-C7-C8 | 121.0 |
| C7-C8-C9 | 120.1 |
| C8-C9-C10 | 119.8 |